**Computed geometry (gas phase, Å, at the energy minimum)**

**C#C[C@]1(Oc2cccnc2)CCOCN1, C11H12N2O2**

Rotational constants (GHz): 1.110, 0.424, 0.376

27
C#C[C@]1(Oc2cccnc2)CCOCN1 C11H12N2O2
C -2.755 -1.533 -0.510
C -1.882 -0.887 0.009
C -0.845 -0.114 0.712
O 0.460 -0.589 0.414
C 0.921 -0.631 -0.875
C 0.278 -0.143 -2.004
C 0.929 -0.293 -3.224
C 2.172 -0.903 -3.271
N 2.795 -1.370 -2.183
C 2.173 -1.233 -1.018
C -0.982 -0.313 2.227
C -0.087 0.668 2.966
O -0.369 1.999 2.560
C -0.124 2.137 1.175
N -0.951 1.294 0.343
H -3.515 -2.108 -0.980
H -0.678 0.347 -1.940
H 0.470 0.071 -4.132
H 2.695 -1.024 -4.210
H 2.672 -1.615 -0.137
H -0.731 -1.343 2.479
H -2.023 -0.130 2.494
H 0.966 0.440 2.778
H -0.269 0.622 4.036
H 0.922 1.899 0.963
H -0.322 3.175 0.924
H -1.921 1.577 0.404

**C#CO/N=C(\C=O)c1cccc2nnccc12, C12H7N3O2**

Rotational constants (GHz): 0.702, 0.352, 0.253

24
C#CO/N=C(\C=O)c1cccc2nnccc12 C12H7N3O2
C 0.280 3.900 3.207
C 0.604 2.780 2.923
O 1.014 1.562 2.669
N 0.280 1.027 1.559
C 0.639 -0.183 1.312
C 1.653 -0.925 2.145
O 2.149 -1.960 1.773
C -0.002 -0.849 0.161
C -0.375 -2.169 0.284
C -1.020 -2.858 -0.766
C -1.278 -2.224 -1.948
C -0.890 -0.873 -2.118
N -1.170 -0.320 -3.335
N -0.835 0.910 -3.583
C -0.200 1.634 -2.625
C 0.108 1.158 -1.378
C -0.251 -0.167 -1.073
H -0.011 4.888 3.460
H 1.911 -0.470 3.106
H -0.177 -2.694 1.206
H -1.305 -3.889 -0.622
H -1.767 -2.715 -2.777
H 0.047 2.643 -2.921
H 0.598 1.794 -0.658